## Computed conformers (isolated molecules, atoms numbered as in the SMILES, hydrogens last, ±0.4 kJ/mol)

### Cc1nnc([C@H](O)[C@@H]2CCCC[C@@H](C(F)(F)F)CC2)o1

conformer: shape | relative energy (kJ/mol)
1: N4-C5-C6-O7 -2°; C5-C6-O7-H25 9°; C5-C6-C8-C9 -173°; C12-C13-C14-F15 -176°; hydrogen bond O7-H···N4 2.13 Å | 0.00
2: N4-C5-C6-O7 14°; C5-C6-O7-H25 -5°; C5-C6-C8-C9 55°; C12-C13-C14-F15 -176°; hydrogen bond O7-H···N4 2.14 Å | 0.49
3: N4-C5-C6-O7 4°; C5-C6-O7-H25 0°; C5-C6-C8-C9 56°; C12-C13-C14-F15 -173°; hydrogen bond O7-H···N4 2.12 Å | 1.67
4: N4-C5-C6-O7 0°; C5-C6-O7-H25 3°; C5-C6-C8-C9 -177°; C12-C13-C14-F15 -169°; hydrogen bond O7-H···N4 2.15 Å | 3.85
5: N4-C5-C6-O7 -110°; C5-C6-O7-H25 62°; C5-C6-C8-C9 -57°; C12-C13-C14-F15 63° | 4.08

### CC(=O)C[C@H](N)Cc1ccccc1

1: C1-C2-C4-C5 174°; C2-C4-C5-N6 -64°; C4-C5-N6-H20 70°; C4-C5-C7-C8 -177°; C5-C7-C8-C9 74° | 0.00
2: C1-C2-C4-C5 177°; C2-C4-C5-N6 -65°; C4-C5-N6-H20 -174°; C4-C5-C7-C8 -61°; C5-C7-C8-C9 -70° | 1.44
3: C1-C2-C4-C5 167°; C2-C4-C5-N6 68°; C4-C5-N6-H20 175°; C4-C5-C7-C8 -51°; C5-C7-C8-C9 103° | 3.00
4: C1-C2-C4-C5 -172°; C2-C4-C5-N6 -170°; C4-C5-N6-H20 66°; C4-C5-C7-C8 -175°; C5-C7-C8-C9 77° | 5.18
5: C1-C2-C4-C5 -178°; C2-C4-C5-N6 -63°; C4-C5-N6-H20 58°; C4-C5-C7-C8 -60°; C5-C7-C8-C9 110° | 5.85